Bonds broken and formed (computed, gas phase, 298.15 K, bond dissociation enthalpies in kJ/mol, machine-learned potential, ±2 kJ/mol):

CC(C)COC(=O)c1cccc(C#N)c1 + OO -> N#CO + CC(C)COC(=O)c1cccc(O)c1; broken C-C in CC(C)COC(=O)c1cccc(C#N)c1 557.6, O-O in OO 209.5; formed C-O in N#CO 491.9, C-O in CC(C)COC(=O)c1cccc(O)c1 468.0; ΔH 767.1 - 959.9 = -192.8 kJ/mol

CSc1cc(N)n[nH]1 + N -> NN + CSc1ccn[nH]1; broken N-C in CSc1cc(N)n[nH]1 454.9, N-H in N 448.6; formed N-N in NN 273.5, C-H in CSc1ccn[nH]1 485.1; ΔH 903.5 - 758.6 = 144.9 kJ/mol